## Calculated reaction thermochemistry (isolated molecules, 298.15 K, ±2 to 4 kJ/mol)

reaction: type; ΔH (kJ/mol); Gibbs energy of reaction (kJ/mol)
- COC(=O)CC(=O)Nc1cccc(C#N)c1 + O[N+](=O)[O-] ⇌ COC(=O)CC(=O)Nc1cc(C#N)ccc1[N+](=O)[O-] + O: nitration of the aromatic ring with nitric acid; -105.6; -97.1
- COC(=O)CC(=O)Nc1cccc(C#N)c1 + C ⇌ C#N + COC(=O)CC(=O)Nc1cccc(C)c1: exchange of groups with methane; 36.8; 33.0
- COC(=O)CC(=O)Nc1cccc(C#N)c1 + O[N+](=O)[O-] ⇌ COC(=O)CC(=O)Nc1ccc([N+](=O)[O-])c(C#N)c1 + O: nitration of the aromatic ring with nitric acid; -102.6; -94.9
- COC(=O)CC(=O)Nc1cccc(C#N)c1 + O ⇌ CO + N#Cc1cccc(NC(=O)CC(=O)O)c1: hydrolysis of the C(=O)-O bond; 23.2; 18.1
- COC(=O)CC(=O)Nc1cccc(C#N)c1 + ClCl ⇌ COC(=O)C(Cl)C(=O)Nc1cccc(C#N)c1 + Cl: chlorination of a saturated carbon; -91.6; -87.5
- COC(=O)CC(=O)Nc1cccc(C#N)c1 + O ⇌ COC(=O)CC(=O)Nc1cccc(C(N)=O)c1: addition of water to the C≡N bond; -76.9; -28.3
- COC(=O)CC(=O)Nc1cccc(C#N)c1 + ClCl ⇌ COC(=O)CC(=O)Nc1cc(Cl)cc(C#N)c1 + Cl: chlorination of the aromatic ring; -117.9; -115.2
- COC(=O)CC(=O)Nc1cccc(C#N)c1 + C ⇌ CC(=O)Nc1cccc(C#N)c1 + COC(C)=O: exchange of groups with methane; 13.3; -2.9
- CC(C)(C)CC=CF + [H][H] ⇌ CC(C)(C)CCCF: hydrogenation of the C=C bond; -116.6; -80.5
- CC(C)(C)CC=CF + O ⇌ CC(C)(C)CC(O)CF: addition of water to the C=C bond; -39.0; 9.2
- CC(C)(C)CC=CF + ClCl ⇌ CC(C)(C)C(Cl)C=CF + Cl: chlorination of a saturated carbon; -123.0; -120.1
- CC(C)(C)CC=CF + Cl ⇌ CC(C)(C)CC(Cl)CF: addition of hydrogen chloride to the C=C bond; -53.8; -7.3
- CC(C)(C)CC=CF + Br ⇌ CC(C)(C)CCC(F)Br: addition of hydrogen bromide to the C=C bond; -68.0; -22.3
- CC(C)(C)CC=CF + BrBr ⇌ CC(C)(C)CC(Br)C(F)Br: addition of bromine to the C=C bond; -107.3; -57.6
- CC(C)(C)CC=CF + C=CC=C ⇌ CC(C)(C)CC1CC=CCC1F: Diels-Alder reaction with 1,3-butadiene; -166.4; -103.2
- CC(C)(C)CC=CF + C ⇌ CC(C)C + CCC=CF: exchange of groups with methane; 22.5; 13.4
- O=CC1CCCCC1(Cl)OC(F)(F)F + OO ⇌ O=C(O)C1CCCCC1(Cl)OC(F)(F)F + O: oxidation of the C(=O)-H group with hydrogen peroxide; -366.2; -358.6
- O=CC1CCCCC1(Cl)OC(F)(F)F + O ⇌ OC(O)C1CCCCC1(Cl)OC(F)(F)F: hydration of the carbonyl group; -24.2; 24.5
- O=CC1CCCCC1(Cl)OC(F)(F)F + ClCl ⇌ O=CC1CCC(Cl)CC1(Cl)OC(F)(F)F + Cl: chlorination of a saturated carbon; -121.4; -118.6
- O=CC1CCCCC1(Cl)OC(F)(F)F + CN ⇌ CN=CC1CCCCC1(Cl)OC(F)(F)F + O: imine formation with methylamine; -23.1; -17.4
- O=CC1CCCCC1(Cl)OC(F)(F)F + C#N ⇌ N#CC(O)C1CCCCC1(Cl)OC(F)(F)F: addition of hydrogen cyanide to the carbonyl group; -47.1; 1.5
- O=CC1CCCCC1(Cl)OC(F)(F)F ⇌ O=CC1=C(OC(F)(F)F)CCCC1 + Cl: loss of hydrogen chloride; 40.4; -8.0
- O=CC1CCCCC1(Cl)OC(F)(F)F + C ⇌ C=O + CC1CCCCC1(Cl)OC(F)(F)F: exchange of groups with methane; 33.4; 29.6
- O=CC1CCCCC1(Cl)OC(F)(F)F + O ⇌ O=CC1CCCCC1(O)OC(F)(F)F + Cl: exchange of chlorine for hydroxyl; -22.0; -18.0
- NCC=CC(=O)CC1CC1 + C#N ⇌ N#CC(O)(C=CCN)CC1CC1: addition of hydrogen cyanide to the carbonyl group; -40.7; 6.7
- NCC=CC(=O)CC1CC1 + C ⇌ CC(=O)C=CCN + CC1CC1: exchange of groups with methane; 8.6; -0.7
- NCC=CC(=O)CC1CC1 + CN ⇌ CN=C(C=CCN)CC1CC1 + O: imine formation with methylamine; -0.7; 4.4
- NCC=CC(=O)CC1CC1 + C=CC=C ⇌ NCC1CC=CCC1C(=O)CC1CC1: Diels-Alder reaction with 1,3-butadiene; -161.2; -97.9
- NCC=CC(=O)CC1CC1 + NO ⇌ NCC=CC(CC1CC1)=NO + O: oxime formation; -50.1; -42.3
- NCC=CC(=O)CC1CC1 + CO ⇌ COC(O)(C=CCN)CC1CC1: addition of methanol to the carbonyl group; -26.6; 27.0
- NCC=CC(=O)CC1CC1 + [H][H] ⇌ CCCCC(=O)C=CCN: opening of the three-membered ring with hydrogen; -152.9; -122.2
- NCC=CC(=O)CC1CC1 + Cl ⇌ NCCC(Cl)C(=O)CC1CC1: addition of hydrogen chloride to the C=C bond; -56.1; -7.2
- CP(C)CCF + ClCl ⇌ CP(C)CC(F)Cl + Cl: chlorination of a saturated carbon; -133.0; -129.2
- CP(C)CCF + C ⇌ CCP(C)C + CF: exchange of groups with methane; 24.5; 20.2
- CP(C)CCF + ClCl ⇌ CP(CCl)CCF + Cl: chlorination of a saturated carbon; -115.6; -110.9
- CP(C)CCF + C ⇌ CCF + CP(C)C: exchange of groups with methane; 3.3; -1.1
- OCC1C=C1C(F)(F)F + [H][H] ⇌ OCC1CC1C(F)(F)F: hydrogenation of the C=C bond; -248.2; -207.9
- OCC1C=C1C(F)(F)F + C ⇌ CC1=CC1CO + FC(F)F: exchange of groups with methane; 3.4; -3.7
- OCC1C=C1C(F)(F)F + O ⇌ OCC1C(O)C1C(F)(F)F: addition of water to the C=C bond; -161.7; -108.6
- OCC1C=C1C(F)(F)F + O ⇌ OCC1CC1(O)C(F)(F)F: addition of water to the C=C bond; -164.9; -111.8
- OCC1C=C1C(F)(F)F + Br ⇌ OCC1C(Br)C1C(F)(F)F: addition of hydrogen bromide to the C=C bond; -180.0; -129.5
- OCC1C=C1C(F)(F)F + Cl ⇌ OCC1C(Cl)C1C(F)(F)F: addition of hydrogen chloride to the C=C bond; -174.8; -125.5
- OCC1C=C1C(F)(F)F + C ⇌ CC1C=C1C(F)(F)F + CO: exchange of groups with methane; 23.5; 14.8
- OCC1C=C1C(F)(F)F ⇌ C=C1C=C1C(F)(F)F + O: loss of water; 54.0; 8.0
- CC(C)(C)C1CC(CN)CO1 + C ⇌ CC(C)C + CC1CC(CN)CO1: exchange of groups with methane; 17.3; 8.5
- CC(C)(C)C1CC(CN)CO1 + ClCl ⇌ CC(C)(C)C1(Cl)CC(CN)CO1 + Cl: chlorination of a saturated carbon; -150.6; -147.2
- CC(C)(C)C1CC(CN)CO1 + ClCl ⇌ CC(C)(C)C1CC(CN)C(Cl)O1 + Cl: chlorination of a saturated carbon; -149.6; -145.7
- COCOC(=O)CP(=O)(OC)OC + ClCl ⇌ COCOC(=O)C(Cl)P(=O)(OC)OC + Cl: chlorination of a saturated carbon; -85.9; -83.7
- COCOC(=O)CP(=O)(OC)OC + O ⇌ CO + COCOC(=O)CP(=O)(O)OC: hydrolysis of the phosphate; 16.0; 11.8
- COCOC(=O)CP(=O)(OC)OC + O ⇌ COCO + COP(=O)(CC(=O)O)OC: hydrolysis of the C(=O)-O bond; 9.5; 2.2
- COCOC(=O)CP(=O)(OC)OC + ClCl ⇌ COCOC(=O)CP(=O)(OC)OCCl + Cl: chlorination of a saturated carbon; -119.8; -113.9
- COCOC(=O)CP(=O)(OC)OC + C ⇌ CCP(=O)(OC)OC + COCOC=O: exchange of groups with methane; 43.2; 28.9
- COCOC(=O)CP(=O)(OC)OC + C ⇌ COCOC(C)=O + COP(C)(=O)OC: exchange of groups with methane; 7.3; -10.1